## Computed bonds broken and formed (gas phase, 298.15 K, bond dissociation enthalpies in kJ/mol, machine-learned potential, ±2 kJ/mol)

[C-]#[N+]Cc1ccncc1 + chlorine (ClCl) -> hydrogen chloride (Cl) + [C-]#[N+]Cc1ccnc(Cl)c1: ΔH -132.2 kJ/mol
  broken: H-C in [C-]#[N+]Cc1ccncc1 450.8, Cl-Cl in chlorine (ClCl) 242.0
  formed: H-Cl in hydrogen chloride (Cl) 431.1, C-Cl in [C-]#[N+]Cc1ccnc(Cl)c1 393.9